Geometry (calculated, gas phase, Å, at the energy minimum)

CCc1ccc(/C(C)=C\SC)c(CN)c1S(C)(=O)=O, C14H21NO2S2:

40
CCc1ccc(/C(C)=C\SC)c(CN)c1S(C)(=O)=O
H -3.7500 1.9756 1.7803
S 2.0040 -1.0468 -2.4302
C -3.4781 0.7725 0.0069
C 0.3090 0.1209 0.6599
C -1.0955 0.0878 0.8468
H 4.1158 -2.2049 -2.6146
C 0.8297 0.9067 -0.3762
H 1.0788 -0.6722 2.5058
C -1.3942 1.5415 -1.0402
H -2.0524 2.0734 -1.7150
H 4.1066 2.0718 -0.2142
N 1.1477 -2.1287 1.0221
H 2.2892 -0.3380 1.2684
C -4.0384 1.9944 0.7328
H -2.5909 -3.0388 2.2164
H 1.5009 -2.2272 0.0766
O -0.8439 -1.0697 3.2282
C -1.9654 0.7714 -0.0228
C 3.3886 -1.7932 -3.3101
S -1.8112 -0.8635 2.1915
O -3.0588 -0.2590 2.5604
C -0.0288 1.6241 -1.2087
H 0.3883 2.2193 -2.0105
H -1.1948 -2.8254 1.0996
C 3.0572 2.0702 0.0752
H -3.8798 -0.1279 0.4582
C 1.2856 -0.7277 1.4451
H 3.8633 -1.0672 -3.9656
H -3.6645 2.9140 0.2820
C -2.1458 -2.4218 1.4383
H 1.7138 -2.7186 1.6181
H -2.8438 -2.2746 0.6180
H 2.9909 1.9269 1.1556
C 2.2918 1.0011 -0.6476
H 3.9278 0.2859 -1.7735
H 2.9768 -2.5985 -3.9128
H 2.6337 3.0529 -0.1401
H -5.1261 2.0048 0.6742
H -3.8091 0.7926 -1.0335
C 2.8719 0.1958 -1.5452

Rotational constants (GHz): 0.503, 0.212, 0.189

CCc1ccc(/C(C)=N/O)cn1, C9H12N2O:

24
CCc1ccc(/C(C)=N/O)cn1
H 0.3919 -2.9613 -2.2813
N -1.3383 2.9536 0.8388
H 1.8250 -3.3842 -0.2818
C 0.8345 -3.8275 -0.3623
C -1.3411 -1.0574 -0.2655
H -2.2233 -1.6816 -0.2344
C -0.2215 1.0176 0.1567
H -2.1543 4.5237 1.3882
H 1.8228 2.4421 1.3414
H 0.9371 -4.8404 -0.7482
C -0.1489 -1.5660 -0.7867
C -1.3807 0.2401 0.2091
C -0.1918 2.4141 0.6376
C -0.0419 -2.9798 -1.2811
H 0.4052 -3.8847 0.6377
C 1.1195 3.1074 0.8446
H 1.5511 3.3911 -0.1161
H 1.8432 0.9767 -0.4554
H -1.0389 -3.4141 -1.3597
N 0.9655 -0.8308 -0.8439
H 0.9873 4.0041 1.4384
O -1.2330 4.2766 1.2857
C 0.9175 0.4205 -0.3816
H -2.2869 0.6601 0.6198

Rotational constants (GHz): 2.904, 0.430, 0.388

CCc1ccc(/C(C)=N\O)cn1, C9H12N2O:

24
CCc1ccc(/C(C)=N\O)cn1
H -1.3542 -2.0612 -3.8553
C -0.2638 -0.7851 -0.8229
H -1.5811 -0.3782 -3.3668
C -0.8857 -1.6891 -1.8159
H -0.5075 3.0132 2.1873
H 0.0472 -0.9936 -3.6125
H 0.7443 -2.2856 0.3441
C 1.1298 -0.3014 1.0647
H 1.7911 2.9275 1.2160
O -1.3590 -3.1964 -0.2231
N 0.0849 1.4963 -0.1103
H 2.2432 1.6856 2.3833
H -1.0627 0.9984 -1.7279
H -1.8263 -4.0343 -0.2295
C 0.3251 2.6090 2.7599
H -0.0532 1.8006 3.3850
C -0.4462 0.5948 -0.9348
N -1.4022 -2.8399 -1.5810
C -0.9463 -1.2563 -3.2511
C 0.5565 -1.2319 0.2144
H 1.7769 -0.6201 1.8701
C 1.4107 2.0996 1.8138
H 0.7112 3.3921 3.4103
C 0.8674 1.0558 0.8821

Rotational constants (GHz): 2.137, 0.501, 0.443

CCc1ccc([C@H](C)C2CCCCC2)c(C#N)c1, C17H23N:

41
CCc1ccc([C@H](C)C2CCCCC2)c(C#N)c1
C -1.6549 0.3434 0.6872
H 2.5497 -0.5901 -3.2772
C -0.2732 0.2726 0.9310
C -2.3340 1.5621 0.6498
H 1.4841 -0.7575 2.7828
C -0.2862 2.6956 1.0991
C 0.3894 1.4804 1.1374
H 0.2642 3.6139 1.2623
C -1.6563 2.7587 0.8543
H 3.1125 -2.8352 -2.4118
C 0.9942 -3.0232 -0.6122
C 1.0959 -3.4887 -2.0617
C 0.4296 -1.0662 0.9185
H 1.3576 -4.5472 -2.0986
H 1.9491 -3.2095 -0.1112
H -3.2148 4.0321 0.1547
H 0.8391 -0.9836 -3.2475
H 1.4519 1.4788 1.3328
H 2.1155 -2.0821 1.8092
N -3.0042 -1.8386 0.2963
H -3.6297 3.6110 2.5933
C 0.6547 -1.5356 -0.5374
H -0.3011 -1.4054 -1.0588
H 2.1557 -2.9824 -3.8761
H -1.7238 4.8652 0.5499
C -2.9438 4.3897 2.2619
H -3.4787 5.3385 2.2605
C -2.3947 4.0682 0.8728
H 0.2326 -3.5995 -0.0822
H -0.2633 -1.7883 1.3611
H 2.6763 -0.8419 -0.8226
C 1.6994 -1.0776 1.7640
H 0.1162 -3.3869 -2.5373
C 1.7941 -1.1736 -2.7486
H 2.4694 -0.4213 1.3616
C 1.6976 -0.7164 -1.2955
H -3.3998 1.5650 0.4610
C 2.1178 -2.6615 -2.8342
C -2.4042 -0.8627 0.4714
H -2.1355 4.4529 2.9897
H 1.4514 0.3468 -1.2494

Rotational constants (GHz): 0.800, 0.222, 0.208

CCc1ccc(C(N)=O)c(Cl)n1, C8H9ClN2O:

21
CCc1ccc(C(N)=O)c(Cl)n1
H -1.2856 3.5977 -0.4682
Cl -2.4723 1.6551 -0.3499
H 2.1684 1.2735 1.0895
C -0.9734 0.8529 0.0463
C 0.1689 1.5583 0.4431
H 2.0646 -1.2243 0.9038
C -0.1382 -2.6837 0.0964
H -1.2933 -2.5756 -1.7229
H -0.2675 4.8773 0.1207
O 1.3515 3.4325 1.2459
N -1.0572 -0.4588 -0.0454
C 1.2088 -0.6111 0.6625
N -0.4354 3.8996 -0.0330
C 0.3940 3.0426 0.5995
H -0.9748 -3.0051 0.7180
H 0.4372 -2.7911 -1.9912
C 0.0176 -1.1998 0.2506
H 0.7584 -3.1782 0.4697
C -0.4002 -3.0764 -1.3552
H -0.5440 -4.1518 -1.4423
C 1.2727 0.7664 0.7620

Rotational constants (GHz): 1.374, 0.556, 0.412

CCc1ccc(/C=N/C2CCCCC2)c(B(O)O)c1, C15H22BNO2:

41
CCc1ccc(/C=N/C2CCCCC2)c(B(O)O)c1
C -1.2448 -1.0715 1.9606
H -0.6560 -2.9731 4.6531
H 0.7957 1.7290 -5.8913
C -1.0987 -2.5899 1.9315
H -1.5605 -0.7942 5.3940
O 2.2768 -0.6221 0.6808
H -3.0340 -3.0552 2.7468
C -1.9835 -3.2460 2.9862
C -0.0836 0.9043 -1.0193
H -2.2832 -0.8102 1.7070
H -1.9089 0.3666 0.0041
H 4.3375 -0.2180 -0.3675
C 0.9681 2.3548 -3.1958
C -1.8146 -1.1812 4.4066
C 1.3173 0.8828 -1.2468
C -0.9280 -0.5289 3.3508
H -1.8465 -4.3275 2.9626
H 0.1240 -0.7346 3.5673
N -0.3353 -0.4827 0.9941
B 2.4481 0.1256 -0.4247
H 2.8545 1.6131 -2.5267
H 2.1889 2.6820 -6.4125
H -1.0663 2.9183 -3.5921
C 1.7488 2.1485 -5.5712
H 2.4063 1.3206 -5.3087
H -1.0513 0.5554 3.3545
C -0.8237 0.2232 0.0544
H -0.0497 -2.8362 2.1184
C 1.5542 3.0793 -4.3748
H -1.9750 1.6493 -1.6943
C -0.9080 1.6393 -1.8783
C -1.6785 -2.6997 4.3770
H 2.5151 3.5106 -4.0905
C 1.7886 1.6177 -2.3400
H -2.3402 -3.1536 5.1157
C -0.3990 2.3567 -2.9507
H 0.9007 3.9065 -4.6554
H 1.3237 -0.6583 0.9409
O 3.7216 0.2681 -0.9192
H -2.8580 -0.9098 4.2197
H -1.3425 -2.9592 0.9341

Rotational constants (GHz): 0.860, 0.155, 0.141